Conformers (calculated, gas phase, atoms numbered as in the SMILES, hydrogens last, from a machine-learned potential, ±0.1 kcal/mol):

C=C[C@@H](CN)[C@H]1C[C@@H](C(=C)Br)CN1

conformer  shape                                                                                                                        relative energy (kcal/mol)
1          C1-C2-C3-C4 111°; C2-C3-C4-N5 -64°; C3-C4-N5-H20 -67°; C2-C3-C6-C7 56°; C7-C8-C9-C10 -118°                                   0.00
2          C1-C2-C3-C4 120°; C2-C3-C4-N5 -64°; C3-C4-N5-H20 -61°; C2-C3-C6-C7 -63°; C7-C8-C9-C10 -118°                                  0.13
3          C1-C2-C3-C4 115°; C2-C3-C4-N5 -171°; C3-C4-N5-H20 67°; C2-C3-C6-C7 54°; C7-C8-C9-C10 -117°; hydrogen bond N5-H···N13 2.24 Å  0.22
4          C1-C2-C3-C4 114°; C2-C3-C4-N5 180°; C3-C4-N5-H20 62°; C2-C3-C6-C7 51°; C7-C8-C9-C10 -118°; hydrogen bond N13-H···N5 2.24 Å   1.02
5          C1-C2-C3-C4 111°; C2-C3-C4-N5 -65°; C3-C4-N5-H20 -179°; C2-C3-C6-C7 57°; C7-C8-C9-C10 118°                                   1.61

C=C[C@@H](CN)[C@H]1C[C@H](C(=C)Br)CN1

conformer  shape                                                                                        relative energy (kcal/mol)
1          C1-C2-C3-C4 111°; C2-C3-C4-N5 -66°; C3-C4-N5-H20 63°; C2-C3-C6-C7 58°; C7-C8-C9-C10 126°     0.00
2          C1-C2-C3-C4 112°; C2-C3-C4-N5 72°; C3-C4-N5-H20 177°; C2-C3-C6-C7 70°; C7-C8-C9-C10 125°     0.24
3          C1-C2-C3-C4 115°; C2-C3-C4-N5 71°; C3-C4-N5-H20 -57°; C2-C3-C6-C7 65°; C7-C8-C9-C10 126°     0.89
4          C1-C2-C3-C4 128°; C2-C3-C4-N5 -179°; C3-C4-N5-H20 -62°; C2-C3-C6-C7 -63°; C7-C8-C9-C10 127°  0.91
5          C1-C2-C3-C4 116°; C2-C3-C4-N5 -66°; C3-C4-N5-H20 62°; C2-C3-C6-C7 -57°; C7-C8-C9-C10 -118°   1.43